## Conformers (computed, gas phase, atoms numbered as in the SMILES, hydrogens last, machine-learned potential, ±0.1 kcal/mol)

### ClC[N@@]1C[C@@H]1c1ccncc1

conformer: shape | energy above the lowest (kcal/mol)
- 1: Cl1-C2-N3-C4 -36°; C4-C5-C6-C7 127° | 0.00
- 2: Cl1-C2-N3-C4 85°; C4-C5-C6-C7 126° | 2.98
- 3: Cl1-C2-N3-C4 -152°; C4-C5-C6-C7 124° | 3.04

### O=C(O)CNC(=S)N[C@@H]1CO1

- 1: O1-C2-O3-H12 0°; O1-C2-C4-N5 -4°; C2-C4-N5-C6 176°; C4-N5-C6-S7 2°; N5-C6-N8-C9 -15° | 0.00
- 2: O1-C2-O3-H12 1°; O1-C2-C4-N5 -9°; C2-C4-N5-C6 -81°; C4-N5-C6-S7 -13°; N5-C6-N8-C9 -32°; hydrogen bond N5-H···O11 2.22 Å | 1.04
- 3: O1-C2-O3-H12 -1°; O1-C2-C4-N5 15°; C2-C4-N5-C6 77°; C4-N5-C6-S7 7°; N5-C6-N8-C9 -22°; hydrogen bond N5-H···O11 2.22 Å | 1.05
- 4: O1-C2-O3-H12 0°; O1-C2-C4-N5 2°; C2-C4-N5-C6 -175°; C4-N5-C6-S7 -2°; N5-C6-N8-C9 179° | 1.29
- 5: O1-C2-O3-H12 3°; O1-C2-C4-N5 -163°; C2-C4-N5-C6 71°; C4-N5-C6-S7 5°; N5-C6-N8-C9 -22°; hydrogen bond N5-H···O11 2.25 Å | 1.89